# Geometry (calculated, isolated molecules, Å, at the energy minimum)

38
C13H21NO3
N 0.120 1.354 2.308
O -2.131 0.230 -0.112
O -1.421 -0.238 3.035
H 2.291 0.797 0.618
H 2.292 -0.389 2.591
C 0.378 2.444 1.363
H 0.033 1.712 3.250
O 0.938 -1.764 2.047
H -0.319 3.279 1.506
H 2.017 -0.909 -2.768
H -3.715 -0.609 -1.020
C -0.954 -0.073 0.626
C 0.301 0.397 -0.131
C -1.939 -1.177 -2.097
H 2.340 0.648 -2.008
C -0.440 -1.386 -1.905
H -0.035 -1.806 -2.828
C 1.665 -0.088 0.483
H -0.062 0.685 -2.259
H 1.381 2.822 1.560
H -2.096 -0.358 -2.803
C -2.678 -0.873 -0.811
H 1.948 -1.989 -0.514
C 1.834 -0.312 -1.875
C 1.613 -0.779 1.818
C 0.260 1.928 -0.083
H -0.689 2.245 -0.518
H 1.056 2.349 -0.699
C -1.107 0.639 1.988
H -0.265 -2.134 -1.127
H 3.407 -0.997 -0.496
H -0.912 -1.146 0.810
H -0.745 -0.926 3.047
C 0.340 -0.097 -1.609
H -2.384 -2.072 -2.539
H -2.677 -1.752 -0.157
C 2.322 -0.967 -0.591
H -1.967 1.312 1.902
SMILES: O=C[C@H]1CC[C@H]2CCCO[C@@H]3[C@@H](O)NCC[C@@]213

21
C7H10O3S
H 1.660 2.297 -2.144
S 2.092 0.711 -0.494
C -2.124 -0.029 1.461
H 2.443 -2.158 -1.633
O 3.451 0.391 -0.983
H -0.928 -0.706 -0.872
H 1.248 0.665 -2.739
O 0.629 -1.832 -2.441
C 1.177 1.354 -1.900
C 1.183 -0.901 -0.311
H -2.807 -0.145 0.626
C -0.254 -0.643 -0.026
H -1.729 1.345 3.138
H 1.704 -1.348 0.538
H -3.442 1.423 2.474
H -0.039 -0.272 2.039
H 0.141 1.525 -1.616
O -2.631 -0.527 2.707
C -0.709 -0.321 1.187
C -2.507 0.883 2.543
C 1.443 -1.713 -1.555
SMILES: C[S@](=O)[C@H](C=O)/C=C/[C@@H]1CO1